**Effects of one substituent (calculated, isolated molecules, 298.15 K, from a machine-learned potential, ±2 kJ/mol)**

**Bond dissociation enthalpy**

substituent: molecule | product | bond dissociation enthalpy (kJ/mol)
vinyl: C=CCOCF | C=C[CH]OCF + [H] | 344
isopropenyl: C=C(C)COCF | C=C(C)[CH]OCF + [H] | 352
phenyl: FCOCc1ccccc1 | FCO[CH]c1ccccc1 + [H] | 358
cyano: N#CCOCF | N#C[CH]OCF + [H] | 377
methylthio: CSCOCF | CS[CH]OCF + [H] | 397
mercapto: FCOCS | FCO[CH]S + [H] | 400
cyclopropyl: FCOCC1CC1 | FCO[CH]C1CC1 + [H] | 400
fluoromethyl: FCCOCF | FC[CH]OCF + [H] | 403
methyl: CCOCF | C[CH]OCF + [H] | 404
isopropyl: CC(C)COCF | CC(C)[CH]OCF + [H] | 407
aminomethyl: NCCOCF | NC[CH]OCF + [H] | 407
acetoxy: CC(=O)OCOCF | CC(=O)O[CH]OCF + [H] | 422

**Deprotonation enthalpy**

substituent: molecule | product | deprotonation enthalpy (kJ/mol)
cyano: N#Cc1nc(-c2ccccc2)c[nH]1 | N#Cc1nc(-c2ccccc2)c[n-]1 | 1356
methylsulfonyl: CS(=O)(=O)c1nc(-c2ccccc2)c[nH]1 | CS(=O)(=O)c1nc(-c2ccccc2)c[n-]1 | 1373
carboxy: O=C(O)c1nc(-c2ccccc2)c[nH]1 | O=C(O)c1nc(-c2ccccc2)c[n-]1 | 1378
acetoxy: CC(=O)Oc1nc(-c2ccccc2)c[nH]1 | CC(=O)Oc1nc(-c2ccccc2)c[n-]1 | 1393
ethynyl: C#Cc1nc(-c2ccccc2)c[nH]1 | C#Cc1nc(-c2ccccc2)c[n-]1 | 1403
hydroxymethyl: OCc1nc(-c2ccccc2)c[nH]1 | OCc1nc(-c2ccccc2)c[n-]1 | 1404
dimethylamino: CN(C)c1nc(-c2ccccc2)c[nH]1 | CN(C)c1nc(-c2ccccc2)c[n-]1 | 1425
aminomethyl: NCc1nc(-c2ccccc2)c[nH]1 | NCc1nc(-c2ccccc2)c[n-]1 | 1427
tert-butyl: CC(C)(C)c1nc(-c2ccccc2)c[nH]1 | CC(C)(C)c1nc(-c2ccccc2)c[n-]1 | 1427
methoxy: COc1nc(-c2ccccc2)c[nH]1 | COc1nc(-c2ccccc2)c[n-]1 | 1428
isopropyl: CC(C)c1nc(-c2ccccc2)c[nH]1 | CC(C)c1nc(-c2ccccc2)c[n-]1 | 1430
amino: Nc1nc(-c2ccccc2)c[nH]1 | Nc1nc(-c2ccccc2)c[n-]1 | 1430

nitro: CC(=O)ON1CCOC([N+](=O)[O-])C1 | CC(=O)ON1CCO[C-]([N+](=O)[O-])C1 | 1462
formyl: CC(=O)ON1CCOC(C=O)C1 | CC(=O)ON1CCO[C-](C=O)C1 | 1478
acetyl: CC(=O)ON1CCOC(C(C)=O)C1 | CC(=O)ON1CCO[C-](C(C)=O)C1 | 1492
methylsulfonyl: CC(=O)ON1CCOC(S(C)(=O)=O)C1 | CC(=O)ON1CCO[C-](S(C)(=O)=O)C1 | 1498
carboxy: CC(=O)ON1CCOC(C(=O)O)C1 | CC(=O)ON1CCO[C-](C(=O)O)C1 | 1498
cyano: CC(=O)ON1CCOC(C#N)C1 | CC(=O)ON1CCO[C-](C#N)C1 | 1520
methoxycarbonyl: COC(=O)C1CN(OC(C)=O)CCO1 | COC(=O)[C-]1CN(OC(C)=O)CCO1 | 1527
carbamoyl: CC(=O)ON1CCOC(C(N)=O)C1 | CC(=O)ON1CCO[C-](C(N)=O)C1 | 1544